# Reaction enthalpies from bond strengths, calculated (gas phase, 298.15 K, bond dissociation enthalpies in kJ/mol, ±3 kJ/mol)

FC(F)(F)c1ccc(C2NC2Br)cc1 + CCl -> CC(F)(F)F + Clc1ccc(C2NC2Br)cc1
Broken: C-C in FC(F)(F)c1ccc(C2NC2Br)cc1 463.4, C-Cl in CCl 349.7
Formed: C-C in CC(F)(F)F 430.4, C-Cl in Clc1ccc(C2NC2Br)cc1 406.4
ΔH = 813.1 - 836.8 = -23.7 kJ/mol